**Geometry (calculated, isolated molecules, Å, at the energy minimum)**

C#Cc1cc(P(C)C)no1, C7H8NOP:

Rotational constants (GHz): 3.291, 0.592, 0.533

18
C7H8NOP
C -2.3067 -3.7302 1.8925
C -1.6409 -2.7859 1.5484
C -0.8653 -1.6743 1.1411
C -1.2001 -0.4743 0.6012
C 0.0515 0.1834 0.4254
P 0.3259 1.8719 -0.2030
C 2.1541 1.8748 -0.2791
C -0.0665 1.5533 -1.9717
N 1.0427 -0.5727 0.8367
O 0.4721 -1.7584 1.2980
H -2.8911 -4.5627 2.1969
H -2.1865 -0.1139 0.3746
H 2.4667 2.7851 -0.7898
H 2.5623 1.8868 0.7291
H 2.5426 1.0045 -0.8047
H -1.1255 1.3242 -2.0803
H 0.5236 0.7303 -2.3734
H 0.1412 2.4582 -2.5417

C#Cc1cc([S@](C)=O)no1, C6H5NO2S:

Rotational constants (GHz): 3.336, 0.628, 0.554

15
C6H5NO2S
C 3.1439 -2.7647 -0.7825
C 2.3027 -1.9904 -0.4012
C 1.3190 -1.0707 0.0298
C 0.9538 0.1602 -0.4204
C -0.1022 0.5090 0.4527
S -0.9729 2.0732 0.4152
C -2.6152 1.3479 0.3919
O -0.6996 2.6357 -0.9236
N -0.3494 -0.4130 1.3469
O 0.5545 -1.4309 1.0865
H 3.8854 -3.4476 -1.1167
H 1.3473 0.7286 -1.2416
H -3.3211 2.1745 0.3899
H -2.7138 0.7512 -0.5116
H -2.7324 0.7370 1.2847